Bonds broken and formed, calculated (isolated molecules, 298.15 K, bond dissociation enthalpies in kJ/mol, ±2 kJ/mol)

C#CCC=NCO + chloromethane (CCl) → methanol (CO) + C#CCC=NCCl; broken O-C in C#CCC=NCO 356.5, C-Cl in chloromethane (CCl) 349.7; formed O-C in methanol (CO) 384.1, C-Cl in C#CCC=NCCl 299.9; ΔH 706.2 - 684.0 = 22.2 kJ/mol